## Computed proton affinities (gas phase, 298.15 K, machine-learned potential, ±0.5 kcal/mol)

### vinyloxirane (C=CC1CO1)

ion formed    atom  proton affinity (kcal/mol)
C=CC1C[OH+]1  O     190.2

### CCc1cccc(NCC=O)c1

ion formed              atom  proton affinity (kcal/mol)
CCc1cccc([NH2+]CC=O)c1  N     217.8

### CC(=O)NCC=C=O

ion formed         atom  proton affinity (kcal/mol)
CC(=[OH+])NCC=C=O  O     212.2

### CCCNC(=O)C(N)CN

ion formed            atom  proton affinity (kcal/mol)
CCCNC(=O)C(N)C[NH3+]  N     231.3
CCCNC(=O)C([NH3+])CN  N     228.6
CCCNC(=[OH+])C(N)CN   O     228.5

### CS(=O)(=O)C1C=CC1

ion formed             atom  proton affinity (kcal/mol)
CS(=O)(=[OH+])C1C=CC1  O     197.1

### Cn1ncnc1C(N)=O

ion formed          atom  proton affinity (kcal/mol)
Cn1nc[nH+]c1C(N)=O  N     210.7
Cn1[nH+]cnc1C(N)=O  N     205.4
Cn1ncnc1C(N)=[OH+]  O     201.7

### CC([SiH3])C(=O)O

ion formed            atom  proton affinity (kcal/mol)
CC([SiH3])C(O)=[OH+]  O     196.1

### FC(F)(F)c1occc1OC12CCCCCNC1CCC2

ion formed                            atom  proton affinity (kcal/mol)
FC(F)(F)c1occc1OC12CCCCC[NH2+]C1CCC2  N     236.0